Distorted molecules, computed positions (Å), relaxed positions (Å), forces (kcal/mol/Å, ±0.2) and work on the way back, half of force times distance (kcal/mol). Atoms in the order of the SMILES, hydrogens last

COC[C@H](CN)c1ccco1:

atom x y z x0 y0 z0 Fx Fy Fz work
C1 2.236 -0.238 -2.896 2.212 -0.255 -2.937 -3.2 -27.9 -79.3 1.9
O2 1.610 -0.866 -1.835 1.608 -0.801 -1.788 -14.8 46.5 36.8 2.4
C3 0.920 0.182 -1.052 0.920 0.184 -1.051 -3.4 -51.4 5.5 0.0
C4 0.238 -0.521 0.131 0.283 -0.477 0.162 15.8 9.9 -22.2 0.2
C5 -0.739 -1.575 -0.304 -0.747 -1.525 -0.253 -38.4 42.1 30.6 2.0
N6 -1.185 -2.276 0.876 -1.226 -2.242 0.925 -28.6 9.1 47.7 1.9
C7 -0.354 0.473 1.010 -0.320 0.550 1.054 -33.1 54.6 27.6 2.1
C8 -0.116 0.887 2.285 -0.139 0.875 2.360 8.4 -28.0 22.9 0.9
C9 -1.016 1.912 2.658 -1.046 1.948 2.644 -29.3 54.7 -32.3 1.7
C10 -1.660 2.243 1.466 -1.709 2.192 1.491 19.7 -52.1 35.4 1.3
O11 -1.349 1.316 0.535 -1.285 1.351 0.507 14.8 -7.8 -32.6 0.8
H12 2.765 -1.036 -3.479 2.749 -1.056 -3.434 -2.8 12.2 16.3 0.3
H13 2.975 0.536 -2.682 2.916 0.540 -2.670 -7.1 3.0 9.6 0.3
H14 1.482 0.102 -3.697 1.463 0.157 -3.619 19.2 3.8 31.1 1.1
H15 1.574 0.946 -0.661 1.615 0.968 -0.726 14.2 3.0 -4.1 0.5
H16 0.153 0.635 -1.649 0.150 0.657 -1.673 -6.9 8.1 -14.4 0.3
H17 0.991 -0.978 0.735 1.065 -0.980 0.734 15.4 -12.6 6.8 0.6
H18 -1.603 -1.061 -0.769 -1.541 -1.024 -0.821 11.7 -5.5 -11.1 0.5
H19 -0.277 -2.267 -0.924 -0.260 -2.237 -0.917 16.0 -24.1 -31.1 -0.3
H20 -1.747 -1.673 1.557 -1.727 -1.612 1.538 31.4 -14.6 -32.1 0.2
H21 -1.887 -2.923 0.587 -1.876 -2.968 0.654 -7.6 -18.9 -3.9 0.3
H22 0.554 0.389 2.953 0.553 0.401 3.033 7.4 -2.5 3.6 0.1
H23 -1.230 2.529 3.553 -1.183 2.462 3.579 17.9 -21.5 -10.7 1.0
H24 -2.445 2.868 1.163 -2.474 2.892 1.211 -16.7 20.0 0.1 0.5

Sum of the work: 20.4 kcal/mol. Energy above the relaxed shape: 20.4 kcal/mol

Fc1ccnc(F)n1:

atom x y z x0 y0 z0 Fx Fy Fz work
F1 2.431 0.478 -0.456 2.431 0.478 -0.456 44.4 -7.7 -17.7 0.0
C2 1.209 0.212 -0.241 1.153 0.307 -0.171 -68.8 127.2 93.1 11.2
C3 0.502 -0.831 -0.624 0.502 -0.831 -0.624 3.2 -60.0 -35.1 0.0
C4 -0.831 -0.913 -0.270 -0.831 -0.913 -0.270 -19.6 15.4 14.7 0.0
N5 -1.453 0.028 0.452 -1.453 0.028 0.452 -6.0 -25.3 -12.6 0.0
C6 -0.691 1.038 0.798 -0.691 1.038 0.798 37.1 10.1 -5.5 0.0
F7 -1.274 1.982 1.507 -1.274 1.982 1.507 -2.8 0.0 0.9 0.0
N8 0.589 1.253 0.537 0.589 1.253 0.537 17.4 -52.2 -35.0 0.0
H9 1.008 -1.583 -1.205 1.008 -1.583 -1.205 -5.5 -7.3 -2.5 0.0
H10 -1.433 -1.759 -0.570 -1.433 -1.759 -0.570 0.7 -0.1 -0.3 0.0

Sum of the work: 11.2 kcal/mol. Energy above the relaxed shape: 12.1 kcal/mol

CC(=O)NCCC#N:

atom x y z x0 y0 z0 Fx Fy Fz work
C1 1.474 -1.644 -1.077 1.508 -1.709 -1.093 31.9 -91.4 -10.6 3.6
C2 0.995 -0.868 0.024 0.992 -0.863 0.041 3.3 11.1 12.0 0.1
O3 1.686 -0.387 0.874 1.727 -0.359 0.872 52.9 21.6 38.6 1.3
N4 -0.291 -0.685 0.112 -0.358 -0.686 0.087 -148.1 -10.4 -46.8 5.6
C5 -0.930 0.189 1.099 -0.937 0.209 1.060 20.5 22.3 -47.4 1.1
C6 -0.729 1.668 0.688 -0.696 1.682 0.715 48.8 14.5 40.5 1.5
C7 -1.252 2.044 -0.587 -1.290 2.016 -0.579 64.0 -32.1 150.3 -0.2
N8 -1.721 2.134 -1.576 -1.774 2.218 -1.609 -78.4 23.4 -171.9 5.9
H9 2.049 -1.091 -1.761 2.036 -1.064 -1.792 10.3 21.1 -21.8 0.6
H10 0.705 -2.249 -1.576 0.718 -2.236 -1.623 4.0 11.3 -0.6 0.1
H11 2.217 -2.411 -0.664 2.221 -2.425 -0.693 -22.7 24.2 -9.8 -0.1
H12 -0.976 -0.972 -0.700 -0.915 -0.989 -0.690 52.0 15.6 51.2 1.7
H13 -1.952 -0.051 1.190 -2.003 0.005 1.123 -28.5 -7.6 -7.1 0.8
H14 -0.528 0.074 2.055 -0.481 0.008 2.026 24.3 -7.8 30.2 0.4
H15 -1.116 2.347 1.460 -1.124 2.326 1.481 -3.3 -5.9 -3.5 0.0
H16 0.393 1.881 0.705 0.377 1.867 0.676 -31.0 -9.9 -3.2 0.4

Sum of the work: 22.7 kcal/mol. Energy above the relaxed shape: 23.1 kcal/mol

C[S@](=O)[C@@H]1N[C@H]1OC(F)(F)F:

atom x y z x0 y0 z0 Fx Fy Fz work
C1 -0.531 0.204 2.129 -0.507 0.202 2.146 -19.0 2.9 34.6 0.1
S2 -1.885 -0.069 1.028 -1.895 -0.081 1.044 -16.5 0.5 -9.3 0.0
O3 -2.078 -1.537 0.878 -2.044 -1.548 0.872 4.3 3.1 -1.2 0.1
C4 -1.048 0.460 -0.504 -1.049 0.452 -0.457 -3.0 -11.9 8.6 0.3
N5 -1.358 -0.362 -1.696 -1.350 -0.313 -1.665 36.2 49.5 -1.3 1.3
C6 -0.072 -0.520 -1.053 -0.075 -0.485 -1.040 -25.6 12.3 7.6 0.3
O7 0.969 -0.005 -1.799 0.994 0.015 -1.813 33.0 17.6 -12.3 0.7
C8 2.064 0.411 -1.112 2.062 0.395 -1.097 -31.4 -13.5 52.5 0.5
F9 2.536 -0.577 -0.318 2.539 -0.590 -0.326 -5.5 4.3 -1.9 0.0
F10 2.995 0.756 -1.903 3.009 0.774 -1.929 22.5 13.8 -33.7 0.7
F11 1.826 1.467 -0.250 1.790 1.419 -0.274 -4.5 -22.2 -22.6 0.9
H12 -0.234 1.230 2.098 -0.223 1.253 2.089 1.2 18.1 -2.4 0.2
H13 0.288 -0.391 1.857 0.316 -0.440 1.843 25.3 -22.9 -8.9 1.0
H14 -0.859 -0.034 3.169 -0.838 -0.044 3.152 3.2 2.1 -21.0 0.2
H15 -0.967 1.557 -0.585 -0.939 1.521 -0.583 2.8 -17.9 -6.5 0.4
H16 -1.941 -1.099 -1.427 -1.932 -1.114 -1.421 -25.3 -36.0 12.4 0.2
H17 0.123 -1.462 -0.567 0.140 -1.419 -0.540 2.0 0.1 5.4 0.1

Sum of the work: 6.8 kcal/mol. Energy above the relaxed shape: 6.8 kcal/mol

N#Cc1ccc(/C=C/[C@H]2C[C@H]2C#N)cc1:

atom x y z x0 y0 z0 Fx Fy Fz work
N1 1.001 6.147 -0.937 1.047 6.136 -0.963 10.5 59.0 -5.8 0.0
C2 0.873 5.018 -0.911 0.851 4.998 -0.875 -17.2 -58.3 20.9 1.1
C3 0.591 3.615 -0.765 0.602 3.590 -0.769 12.0 29.7 6.8 -0.3
C4 0.162 3.007 0.397 0.179 3.046 0.447 -11.6 82.7 54.9 2.9
C5 -0.064 1.695 0.494 -0.061 1.687 0.548 -7.5 -50.0 61.0 1.8
C6 0.139 0.834 -0.556 0.104 0.846 -0.559 -8.9 9.9 -48.1 0.3
C7 -0.145 -0.573 -0.534 -0.168 -0.593 -0.494 -98.0 -23.0 109.2 3.5
C8 -1.088 -1.226 0.365 -0.989 -1.178 0.385 98.6 142.7 -55.0 7.8
C9 -1.190 -2.611 0.388 -1.235 -2.635 0.452 -62.5 -57.4 21.6 2.8
C10 -0.166 -3.620 0.027 -0.216 -3.626 -0.002 -27.4 -40.9 -59.1 1.7
C11 -0.481 -3.448 1.439 -0.481 -3.474 1.479 24.7 -2.1 77.9 1.6
C12 0.596 -2.822 2.316 0.511 -2.824 2.292 -187.3 -118.0 -152.0 9.9
N13 1.319 -2.264 2.912 1.301 -2.286 2.944 147.9 107.5 121.4 -0.6
C14 0.490 1.436 -1.774 0.552 1.402 -1.761 26.0 4.0 7.9 0.8
C15 0.827 2.824 -1.813 0.795 2.762 -1.874 2.9 -69.7 -99.0 5.1
H16 -0.005 3.701 1.271 0.056 3.690 1.305 4.1 -24.9 -20.2 -0.1
H17 -0.301 1.236 1.482 -0.354 1.269 1.501 1.5 15.0 -18.9 0.0
H18 0.237 -1.191 -1.240 0.325 -1.204 -1.242 32.6 -35.5 -50.3 1.7
H19 -1.545 -0.523 1.100 -1.529 -0.574 1.104 -0.7 -26.1 -11.0 0.6
H20 -2.263 -2.899 0.305 -2.270 -2.933 0.349 20.6 -8.0 0.9 0.1
H21 -0.521 -4.538 -0.519 -0.554 -4.540 -0.463 6.1 23.4 20.1 0.4
H22 0.704 -3.249 -0.445 0.731 -3.250 -0.355 24.6 7.6 6.8 0.6
H23 -1.097 -4.179 2.033 -1.029 -4.257 1.978 19.6 15.9 -24.1 0.7
H24 0.641 0.760 -2.626 0.700 0.760 -2.619 -0.5 15.9 4.2 0.0
H25 1.207 3.175 -2.810 1.132 3.186 -2.809 -10.0 0.5 29.8 0.4

Sum of the work: 43.0 kcal/mol. Energy above the relaxed shape: 43.3 kcal/mol

O=C(/C=C/C1CCC1)OCB(O)O:

atom x y z x0 y0 z0 Fx Fy Fz work
O1 -1.455 1.216 0.801 -1.414 1.340 0.901 -53.0 47.2 -11.3 1.3
C2 -0.723 0.480 1.334 -0.665 0.504 1.348 83.3 -40.8 -26.9 1.7
C3 0.208 -0.504 0.454 0.067 -0.513 0.572 -10.1 87.0 447.2 26.7
C4 0.011 -0.613 -0.664 -0.024 -0.544 -0.761 -131.2 25.6 -456.2 25.3
C5 0.498 -1.562 -1.631 0.671 -1.513 -1.637 149.1 7.4 25.4 13.0
C6 -0.051 -2.228 -2.763 -0.162 -2.271 -2.704 -284.4 -108.0 62.6 20.0
C7 1.002 -2.191 -3.618 1.033 -2.137 -3.671 92.2 14.6 -182.8 6.7
C8 1.485 -0.968 -2.875 1.530 -0.960 -2.805 -8.4 -33.0 49.5 1.4
O9 -0.449 0.451 2.667 -0.390 0.403 2.664 46.2 -60.7 -54.7 2.9
C10 -1.071 1.409 3.374 -1.095 1.374 3.471 -59.9 47.1 94.2 4.5
B11 -0.497 2.944 3.046 -0.616 2.861 3.167 -142.0 14.8 64.9 11.8
O12 -1.494 4.075 3.413 -1.403 3.942 3.405 660.0 276.7 -272.9 12.7
O13 0.771 3.101 2.895 0.648 3.116 2.744 83.6 -23.2 -43.3 -2.0
H14 0.595 -1.096 1.190 0.674 -1.218 1.124 45.6 -48.8 22.6 4.0
H15 -0.701 0.242 -1.231 -0.654 0.200 -1.242 35.5 -48.0 38.6 1.6
H16 1.299 -2.194 -1.144 1.256 -2.219 -1.045 -26.3 -0.2 -1.8 0.5
H17 -1.121 -1.651 -3.100 -1.002 -1.659 -3.032 70.0 -26.0 10.0 4.6
H18 -0.591 -3.337 -2.480 -0.521 -3.265 -2.448 32.3 58.5 -19.0 2.9
H19 1.730 -3.074 -3.724 1.701 -2.993 -3.595 -25.3 31.5 17.0 2.7
H20 0.683 -1.938 -4.770 0.821 -1.943 -4.719 20.8 -18.3 58.7 3.0
H21 2.507 -0.855 -2.700 2.598 -0.850 -2.633 35.9 6.9 10.7 2.0
H22 1.000 -0.081 -3.045 1.124 -0.012 -3.159 -20.5 48.6 -32.7 2.3
H23 -2.192 1.151 3.365 -2.167 1.245 3.322 30.3 27.0 -4.2 1.7
H24 -0.822 1.217 4.550 -0.858 1.091 4.496 -4.9 10.3 -61.9 1.1
H25 -2.071 3.725 3.659 -2.304 3.713 3.629 -587.6 -344.6 243.3 66.9
H26 1.263 2.264 2.574 1.155 2.315 2.612 -31.1 48.3 22.9 3.3

Sum of the work: 222.6 kcal/mol. Energy above the relaxed shape: 218.9 kcal/mol